**Reaction enthalpies from bond strengths (computed, isolated molecules, 298.15 K, bond dissociation enthalpies in kJ/mol, ±2 kJ/mol)**

C#CCC(CCl)N=O + ammonia (N) → NCl + C#CCC(C)N=O: ΔH 116.4 kJ/mol
  broken: Cl-C in C#CCC(CCl)N=O 344.6, N-H in ammonia (N) 448.6
  formed: Cl-N in NCl 256.4, C-H in C#CCC(C)N=O 420.4